**Calculated enthalpies of isomers of C13H20N2 (isolated molecules, 298.15 K, from a machine-learned potential, ±0.2 kcal/mol)**

isomer: relative enthalpy (kcal/mol)
CCC[C@H](C)[C@@H]1CCc2nnccc2C1: 0.0
CCC[C@H](C)[C@H]1CCc2nnccc2C1: 0.2